**Calculated reaction energies (gas phase, 298.15 K, ±3 kJ/mol)**

reaction: type; reaction enthalpy (kJ/mol); ΔG (kJ/mol); log10 K
CCc1cccnc1S(C)(=O)=O + ClCl (chlorine) → CCc1cc(Cl)cnc1S(C)(=O)=O + Cl (hydrogen chloride): chlorination of the aromatic ring; -117; -116; 20.2
CCc1cccnc1S(C)(=O)=O + ClCl (chlorine) → CS(=O)(=O)c1ncccc1CCCl + Cl (hydrogen chloride): chlorination of a saturated carbon; -123; -120; 21.0
CCc1cccnc1S(C)(=O)=O + O[N+](=O)[O-] (nitric acid) → CCc1c([N+](=O)[O-])ccnc1S(C)(=O)=O + O (water): nitration of the aromatic ring with nitric acid; -98; -92; 16.1
CCc1cccnc1S(C)(=O)=O + ClCl (chlorine) → CCc1ccc(Cl)nc1S(C)(=O)=O + Cl (hydrogen chloride): chlorination of the aromatic ring; -125; -123; 21.6
CCc1cccnc1S(C)(=O)=O + C (methane) → CC (ethane) + Cc1cccnc1S(C)(=O)=O: exchange of groups with methane; 10; 5; -0.9
CCc1cccnc1S(C)(=O)=O + O[N+](=O)[O-] (nitric acid) → CCc1ccc([N+](=O)[O-])nc1S(C)(=O)=O + O (water): nitration of the aromatic ring with nitric acid; -117; -111; 19.5
CCc1cccnc1S(C)(=O)=O + ClCl (chlorine) → CCc1cccnc1S(=O)(=O)CCl + Cl (hydrogen chloride): chlorination of a saturated carbon; -93; -89; 15.7